Calculated isomers (gas phase, 298.15 K)

C14H19N5O (±0.3 kcal/mol)

isomer: relative enthalpy (kcal/mol)
- C=CN1CC[C@@H]2CC[C@@H](/N=N/c3ncncc3O)C[C@@H]21: 0.0
- C=CN1CC[C@@H]2CC[C@@H](/N=N/c3ncncc3O)C[C@H]21: 1.1

C11H17N5O2 (±0.8 kcal/mol)

- O=C(Nc1cocn1)[C@@H]1C[C@@H]2NNC[C@H]2CCN1: 0.0
- c1nnc(O[C@@H]2CC[C@@]34NCN[C@@H]3NCC[C@@H]24)o1: 6.2
- CC(C)(C)Cc1nc(CCCc2nnon2)no1: 38.9

C5H8N2S (±0.4 kcal/mol)

- C/N=C(\S)CCC#N: 0.0
- CS/C=N/CCC#N: 3.6
- N#CN1CC[C@@H](S)C1: 4.7
- N#CCCC(=S)CN: 6.2
- C/N=C(\C#N)CSC: 9.3
- CSC/N=C/CC#N: 9.3
- CN(/C=C/C#N)CS: 9.6
- CSC/C=N/CC#N: 10.6
- C=CC[C@@](N)(S)C#N: 10.6
- C=C[C@@H](CN)SC#N: 13.5
- CSN1C=CNC=C1: 25.3
- CS[N@@]1C[C@@H]1CC#N: 29.3

C13H16O (±0.2 kcal/mol)

- C[C@@H]1CCC=C[C@H]1Oc1ccccc1: 0.0
- C[C@@H]1CCC=C[C@@H]1Oc1ccccc1: 1.0